## Reaction enthalpies from bond strengths, computed (isolated molecules, 298.15 K, bond dissociation enthalpies in kJ/mol, ±2 kJ/mol)

c1ccc2ocnc2c1 + Cl → Clc1cccc2ocnc12 + [H][H]: ΔH 69.3 kJ/mol
  broken: C-H in c1ccc2ocnc2c1 480.6, Cl-H in Cl 431.1
  formed: C-Cl in Clc1cccc2ocnc12 407.0, H-H in [H][H] 435.4

c1ccc2oncc2c1 + ClCl → Clc1cccc2oncc12 + Cl: ΔH -120.5 kJ/mol
  broken: C-H in c1ccc2oncc2c1 476.1, Cl-Cl in ClCl 242.0
  formed: C-Cl in Clc1cccc2oncc12 407.5, H-Cl in Cl 431.1

c1ccc2sncc2c1 + ClCl → Clc1ccc2cnsc2c1 + Cl: ΔH -120.6 kJ/mol
  broken: C-H in c1ccc2sncc2c1 472.5, Cl-Cl in ClCl 242.0
  formed: C-Cl in Clc1ccc2cnsc2c1 404.0, H-Cl in Cl 431.1